## Enthalpies of isomers, computed (isolated molecules, 298.15 K)

### C11H15NOS (±0.01 eV)

| isomer | relative enthalpy (eV) |
| --- | --- |
| C=C(C)C/N=C(\Cc1cccs1)OC | 0.000 |
| C=C(C)C/N=C(/Cc1cccs1)OC | 0.195 |

### C4H6N2O3 (±0.008 eV)

| isomer | relative enthalpy (eV) |
| --- | --- |
| CC(=O)O/N=C/C(N)=O | 0.000 |
| CC(=O)O/N=C\C(N)=O | 0.130 |

### C4H3ClS (±0.013 eV)

| isomer | relative enthalpy (eV) |
| --- | --- |
| Clc1ccsc1 | 0.000 |
| 2-chlorothiophene, Clc1cccs1 | 0.103 |
| C#CC(=S)CCl | 2.173 |

### C8H16O2SSi (±0.01 eV)

| isomer | relative enthalpy (eV) |
| --- | --- |
| C=C(/C=C/S(C)(=O)=O)[Si](C)(C)C | 0.000 |
| C=C(/C=C\S(C)(=O)=O)[Si](C)(C)C | 0.192 |

### C13H18N2O3 (±0.012 eV)

| isomer | relative enthalpy (eV) |
| --- | --- |
| C[C@@H]1CCN[C@H](C(=O)Oc2cccnc2)[C@@H]1CO | 0.000 |
| C[C@@H]1CCN[C@@H](C(=O)Oc2cccnc2)[C@@H]1CO | 0.042 |
| C[C@@H]1CCN[C@@H](C(=O)Oc2cccnc2)[C@H]1CO | 0.076 |
| C[C@@H]1CCN[C@H](C(=O)Oc2cccnc2)[C@H]1CO | 0.088 |

### C5H10F2N2O (±0.02 eV)

| isomer | relative enthalpy (eV) |
| --- | --- |
| NCCC(=O)NCC(F)F | 0.000 |
| NCCNC(=O)CC(F)F | 0.046 |
| CN(CN)C(=O)CC(F)F | 0.323 |
| CN(C)C/C(=N\O)C(F)F | 2.624 |